Isomers, calculated (isolated molecules, 298.15 K):

**C18H27N3O (±0.9 kcal/mol)**

isomer                                                     relative enthalpy (kcal/mol)
CC(=O)N[C@@H]1NCC[C@@H]2CNCC[C@@]21[C@@H](C)c1ccccc1       0.0
O=C(Nc1cnccn1)[C@@H]1CCC[C@@H]2CCCCCC[C@@H]2C1             5.3
CN(C)[C@@H]1CCC[C@@H]2CC[C@@H](CC(=O)c3ccncn3)C[C@H]21     10.8
C[C@H](CCCO)[C@@H]1NCC[C@@H]([C@@H](C)c2ccccc2C#N)N1       15.8
O=C(NC1(CCCc2ccncc2)CCC1)C1CCNCC1                          17.8
C[C@@H](C1CCCC1)[C@H]1NCNC[C@@H]1CC(=O)c1ccncc1            18.9
CC(C)(C)[C@@H](CC[C@H]1CCCOC1)n1nnc2ccccc21                25.7
O[C@@H]1CN[C@@H]2C[C@@H](NCc3ccc4c(c3)NCCCC4)[C@@H]2C1     31.3
c1nc(CN[C@@H](OC2CC2)C2CCC2)nc2c1CCCCC2                    54.7
CN/C(=C/c1ccnnc1)[C@@H]1[C@@H](C[C@H]2CCOC2)CC[C@@H]1C     54.9
c1ccc(NC[C@@H]2N[C@@H]3CN[C@@H]3[C@@H]2CCC[C@@H]2CCO2)cc1  63.7

**C6H14N2S (±0.4 kcal/mol)**

isomer                   relative enthalpy (kcal/mol)
NCN[C@@H]1CCCSC1         0.0
CS[C@@H]1NCC[C@@H]1CN    5.0
N[C@@H]1CCSCCCN1         5.7
CN(C)[C@@H]1NCCCS1       11.0
CN(C)[C@@H]1NCC[C@@H]1S  12.4
C[C@@H]1SCCC[C@@H]1NN    15.8

**C7H8F3NO3 (±0.2 kcal/mol)**

isomer                            relative enthalpy (kcal/mol)
C=C[C@@H](O/C=C/C(N)=O)OC(F)(F)F  0.0
C=C[C@@H](O/C=C\C(N)=O)OC(F)(F)F  0.2

**C6H12S (±0.17 kcal/mol)**

isomer        relative enthalpy (kcal/mol)
CC(C)C/C=C\S  0.0
CC(C)C/C=C/S  0.5

**C13H25N3 (±0.3 kcal/mol)**

isomer                                relative enthalpy (kcal/mol)
C1CC[C@@H]2CCCCN[C@]23NCN[C@H]3CC1    0.0
C1CC[C@@H]2CCCCN[C@@]23NCN[C@@H]3CC1  2.8
C1CC[C@@H]2CCCCN[C@@]23NCN[C@H]3CC1   3.1
C1CC[C@@H]2CCCCN[C@]23NCN[C@@H]3CC1   3.1

**C10H21BN2O3S2 (±0.3 kcal/mol)**

isomer                                      relative enthalpy (kcal/mol)
CC(C)(C)NC(=O)[C@@H]1CNSC[C@](S)(B(O)O)C1   0.0
CC(C)(C)NC(=O)[C@@H]1CNSC[C@@](S)(B(O)O)C1  0.5